Reaction thermochemistry, calculated (isolated molecules, 298.15 K, ±2 to 5 kJ/mol):

reaction	type	reaction enthalpy (kJ/mol)	Gibbs energy of reaction (kJ/mol)
CCCOC(=O)NCOC(C)=O + C ⇌ CCC + COC(=O)NCOC(C)=O	exchange of groups with methane	23.3	14.9
CCCOC(=O)NCOC(C)=O + O ⇌ CC(=O)OCNC(=O)O + CCCO	hydrolysis of the C(=O)-O bond	18.6	11.1
CCCOC(=O)NCOC(C)=O + O ⇌ CC(=O)O + CCCOC(=O)NCO	hydrolysis of the C(=O)-O bond	11.6	4.3
CCCOC(=O)NCOC(C)=O + ClCl ⇌ CCCOC(=O)NC(Cl)OC(C)=O + Cl	chlorination of a saturated carbon	-110.2	-108.7
CCCOC(=O)NCOC(C)=O + ClCl ⇌ CCC(Cl)OC(=O)NCOC(C)=O + Cl	chlorination of a saturated carbon	-120.9	-118.5
CCCOC(=O)NCOC(C)=O + C ⇌ CC + CCOC(=O)NCOC(C)=O	exchange of groups with methane	10.8	7.1
CCCOC(=O)NCOC(C)=O + O ⇌ CC(=O)OCN + CCCOC(=O)O	hydrolysis of the C(=O)-N bond	31.3	22.1
CC(C)(C)C1C=CC(C(N)=O)C=C1 + O ⇌ CC(C)(C)C1C=CC(C(N)=O)CC1O	addition of water to the C=C bond	-34.9	15.7
CC(C)(C)C1C=CC(C(N)=O)C=C1 + [H][H] ⇌ CC(C)(C)C1C=CC(C(N)=O)CC1	hydrogenation of the C=C bond	-111.6	-74.0
CC(C)(C)C1C=CC(C(N)=O)C=C1 + Br ⇌ CC(C)(C)C1C=CC(C(N)=O)C(Br)C1	addition of hydrogen bromide to the C=C bond	-62.8	-17.3
CC(C)(C)C1C=CC(C(N)=O)C=C1 + Cl ⇌ CC(C)(C)C1C=CC(C(N)=O)C(Cl)C1	addition of hydrogen chloride to the C=C bond	-54.5	-9.3
CC(C)(C)C1C=CC(C(N)=O)C=C1 + C ⇌ CC(C)C + CC1C=CC(C(N)=O)C=C1	exchange of groups with methane	17.3	6.7
CC(C)(C)C1C=CC(C(N)=O)C=C1 + O ⇌ CC(C)(C)C1C=CC(C(=O)O)C=C1 + N	hydrolysis of the C(=O)-N bond	8.7	9.2
CC(C)(C)C1C=CC(C(N)=O)C=C1 + C ⇌ CC1C=CC(C(C)(C)C)C=C1 + NC=O	exchange of groups with methane	35.5	24.7
CC(C)(C)C1C=CC(C(N)=O)C=C1 + O ⇌ CC(C)(C)C1C=CC(C(N)=O)C(O)C1	addition of water to the C=C bond	-45.5	5.4
CS(=O)(=O)c1nccc(F)n1 + O[N+](=O)[O-] ⇌ CS(=O)(=O)c1ncc([N+](=O)[O-])c(F)n1 + O	nitration of the aromatic ring with nitric acid	-74.9	-69.7
CS(=O)(=O)c1nccc(F)n1 + ClCl ⇌ CS(=O)(=O)c1nc(F)cc(Cl)n1 + Cl	chlorination of the aromatic ring	-121.1	-118.6
CS(=O)(=O)c1nccc(F)n1 + ClCl ⇌ O=S(=O)(CCl)c1nccc(F)n1 + Cl	chlorination of a saturated carbon	-93.3	-90.4
CS(=O)(=O)c1nccc(F)n1 + ClCl ⇌ CS(=O)(=O)c1ncc(Cl)c(F)n1 + Cl	chlorination of the aromatic ring	-102.4	-100.4
CS(=O)(=O)c1nccc(F)n1 + O[N+](=O)[O-] ⇌ CS(=O)(=O)c1nc(F)cc([N+](=O)[O-])n1 + O	nitration of the aromatic ring with nitric acid	-98.3	-92.6
CCOc1cc(C(CNc2ccccc2)N(C)C)c(NC)cn1 + C ⇌ CC + CNc1cnc(OC)cc1C(CNc1ccccc1)N(C)C	exchange of groups with methane	16.6	14.1
CCOc1cc(C(CNc2ccccc2)N(C)C)c(NC)cn1 + ClCl ⇌ CCOc1cc(C(CNc2cccc(Cl)c2)N(C)C)c(NC)cn1 + Cl	chlorination of the aromatic ring	-127.5	-125.3
CCOc1cc(C(CNc2ccccc2)N(C)C)c(NC)cn1 + O[N+](=O)[O-] ⇌ CCOc1cc(C(CNc2ccc([N+](=O)[O-])cc2)N(C)C)c(NC)cn1 + O	nitration of the aromatic ring with nitric acid	-146.6	-137.1
CCOc1cc(C(CNc2ccccc2)N(C)C)c(NC)cn1 + ClCl ⇌ CCOc1cc(C(CNc2ccccc2)N(C)C)c(NCCl)cn1 + Cl	chlorination of a saturated carbon	-126.7	-124.2
CCOc1cc(C(CNc2ccccc2)N(C)C)c(NC)cn1 + O[N+](=O)[O-] ⇌ CCOc1cc(C(CNc2cccc([N+](=O)[O-])c2)N(C)C)c(NC)cn1 + O	nitration of the aromatic ring with nitric acid	-127.5	-119.5
CCOc1cc(C(CNc2ccccc2)N(C)C)c(NC)cn1 + ClCl ⇌ CNc1cnc(OCCCl)cc1C(CNc1ccccc1)N(C)C + Cl	chlorination of a saturated carbon	-116.4	-111.6
CCOc1cc(C(CNc2ccccc2)N(C)C)c(NC)cn1 + C ⇌ CCNc1ccccc1 + CCOc1cc(CN(C)C)c(NC)cn1	exchange of groups with methane	11.6	-5.7
CCOc1cc(C(CNc2ccccc2)N(C)C)c(NC)cn1 + ClCl ⇌ CCOc1cc(C(CNc2ccccc2Cl)N(C)C)c(NC)cn1 + Cl	chlorination of the aromatic ring	-126.9	-121.7
COC(=O)c1cscc1OC + O[N+](=O)[O-] ⇌ COC(=O)c1c(OC)csc1[N+](=O)[O-] + O	nitration of the aromatic ring with nitric acid	-90.7	-86.2
COC(=O)c1cscc1OC + O[N+](=O)[O-] ⇌ COC(=O)c1csc([N+](=O)[O-])c1OC + O	nitration of the aromatic ring with nitric acid	-91.5	-87.6
COC(=O)c1cscc1OC + ClCl ⇌ COC(=O)c1csc(Cl)c1OC + Cl	chlorination of the aromatic ring	-96.5	-96.5
COC(=O)c1cscc1OC + ClCl ⇌ COc1cscc1C(=O)OCCl + Cl	chlorination of a saturated carbon	-118.3	-114.9
COC(=O)c1cscc1OC + O ⇌ CO + COc1cscc1C(=O)O	hydrolysis of the C(=O)-O bond	16.2	11.4
COC(=O)c1cscc1OC + ClCl ⇌ COC(=O)c1cscc1OCCl + Cl	chlorination of a saturated carbon	-127.4	-125.6
COC(=O)c1cscc1OC + C ⇌ COC=O + COc1cscc1C	exchange of groups with methane	26.8	16.1
COC(=O)c1cscc1OC + ClCl ⇌ COC(=O)c1c(OC)csc1Cl + Cl	chlorination of the aromatic ring	-94.1	-92.8
Cc1ccc(F)cc1S + O[N+](=O)[O-] ⇌ Cc1cc([N+](=O)[O-])c(F)cc1S + O	nitration of the aromatic ring with nitric acid	-99.0	-94.3
Cc1ccc(F)cc1S + ClCl ⇌ Cc1ccc(F)c(Cl)c1S + Cl	chlorination of the aromatic ring	-115.4	-112.3
Cc1ccc(F)cc1S + ClCl ⇌ Cc1c(S)cc(F)cc1Cl + Cl	chlorination of the aromatic ring	-117.0	-115.0
Cc1ccc(F)cc1S + ClCl ⇌ Fc1ccc(CCl)c(S)c1 + Cl	chlorination of a saturated carbon	-116.8	-113.3
Cc1ccc(F)cc1S + O[N+](=O)[O-] ⇌ Cc1ccc(F)c([N+](=O)[O-])c1S + O	nitration of the aromatic ring with nitric acid	-94.0	-87.5
CC=Cc1cccc(O)c1 + C=CC=C ⇌ CC1CC=CCC1c1cccc(O)c1	Diels-Alder reaction with 1,3-butadiene	-155.6	-91.1
CC=Cc1cccc(O)c1 + Br ⇌ CC(Br)Cc1cccc(O)c1	addition of hydrogen bromide to the C=C bond	-65.1	-18.1
CC=Cc1cccc(O)c1 + Cl ⇌ CCC(Cl)c1cccc(O)c1	addition of hydrogen chloride to the C=C bond	-51.2	-4.3
CC=Cc1cccc(O)c1 + BrBr ⇌ CC(Br)C(Br)c1cccc(O)c1	addition of bromine to the C=C bond	-109.6	-59.0
CC=Cc1cccc(O)c1 + ClCl ⇌ CC=Cc1cc(O)cc(Cl)c1 + Cl	chlorination of the aromatic ring	-123.2	-121.0
CC=Cc1cccc(O)c1 + [H][H] ⇌ CCCc1cccc(O)c1	hydrogenation of the C=C bond	-108.3	-71.6
CC=Cc1cccc(O)c1 + Cl ⇌ CC(Cl)Cc1cccc(O)c1	addition of hydrogen chloride to the C=C bond	-57.4	-10.7
CC=Cc1cccc(O)c1 + ClCl ⇌ CC=Cc1cc(O)ccc1Cl + Cl	chlorination of the aromatic ring	-119.3	-116.6
O=C1OC(c2ccccc2)CC1S + ClCl ⇌ O=C1OC(c2ccccc2)C(Cl)C1S + Cl	chlorination of a saturated carbon	-115.9	-113.1
O=C1OC(c2ccccc2)CC1S + O[N+](=O)[O-] ⇌ O=C1OC(c2cccc([N+](=O)[O-])c2)CC1S + O	nitration of the aromatic ring with nitric acid	-124.6	-117.5
O=C1OC(c2ccccc2)CC1S + ClCl ⇌ O=C1OC(c2cccc(Cl)c2)CC1S + Cl	chlorination of the aromatic ring	-121.8	-118.8
O=C1OC(c2ccccc2)CC1S + ClCl ⇌ O=C1OC(c2ccccc2)CC1(S)Cl + Cl	chlorination of a saturated carbon	-113.2	-109.4
O=C1OC(c2ccccc2)CC1S + ClCl ⇌ O=C1OC(c2ccc(Cl)cc2)CC1S + Cl	chlorination of the aromatic ring	-121.7	-119.2
O=C1OC(c2ccccc2)CC1S + O[N+](=O)[O-] ⇌ O=C1OC(c2ccc([N+](=O)[O-])cc2)CC1S + O	nitration of the aromatic ring with nitric acid	-124.7	-118.2
CC(=O)OCC(=O)Nc1cccc(F)c1 + O[N+](=O)[O-] ⇌ CC(=O)OCC(=O)Nc1ccc([N+](=O)[O-])c(F)c1 + O	nitration of the aromatic ring with nitric acid	-100.4	-93.8
CC(=O)OCC(=O)Nc1cccc(F)c1 + ClCl ⇌ O=C(COC(=O)CCl)Nc1cccc(F)c1 + Cl	chlorination of a saturated carbon	-97.5	-93.0
CC(=O)OCC(=O)Nc1cccc(F)c1 + C ⇌ CCOC(C)=O + O=CNc1cccc(F)c1	exchange of groups with methane	28.7	15.1
CC(=O)OCC(=O)Nc1cccc(F)c1 + O ⇌ CC(=O)O + O=C(CO)Nc1cccc(F)c1	hydrolysis of the C(=O)-O bond	8.6	-2.6
CC(=O)OCC(=O)Nc1cccc(F)c1 + ClCl ⇌ CC(=O)OC(Cl)C(=O)Nc1cccc(F)c1 + Cl	chlorination of a saturated carbon	-110.0	-107.7
CC(=O)OCC(=O)Nc1cccc(F)c1 + ClCl ⇌ CC(=O)OCC(=O)Nc1cccc(F)c1Cl + Cl	chlorination of the aromatic ring	-114.4	-113.5
CC(=O)OCC(=O)Nc1cccc(F)c1 + O[N+](=O)[O-] ⇌ CC(=O)OCC(=O)Nc1cccc(F)c1[N+](=O)[O-] + O	nitration of the aromatic ring with nitric acid	-99.5	-90.9
CC(=O)OCC(=O)Nc1cccc(F)c1 + C ⇌ CC + O=COCC(=O)Nc1cccc(F)c1	exchange of groups with methane	43.6	39.9
CC(=O)Oc1ccc(C(C)C)nc1 + ClCl ⇌ CC(C)c1ccc(OC(=O)CCl)cn1 + Cl	chlorination of a saturated carbon	-94.2	-90.1
CC(=O)Oc1ccc(C(C)C)nc1 + O[N+](=O)[O-] ⇌ CC(=O)Oc1cnc(C(C)C)cc1[N+](=O)[O-] + O	nitration of the aromatic ring with nitric acid	-104.1	-95.9
CC(=O)Oc1ccc(C(C)C)nc1 + O ⇌ CC(=O)O + CC(C)c1ccc(O)cn1	hydrolysis of the C(=O)-O bond	-6.2	-11.7
CC(=O)Oc1ccc(C(C)C)nc1 + ClCl ⇌ CC(=O)Oc1ccc(C(C)CCl)nc1 + Cl	chlorination of a saturated carbon	-121.6	-118.8
CC(=O)Oc1ccc(C(C)C)nc1 + O[N+](=O)[O-] ⇌ CC(=O)Oc1ccc(C(C)C)nc1[N+](=O)[O-] + O	nitration of the aromatic ring with nitric acid	-111.6	-102.9
CC(=O)Oc1ccc(C(C)C)nc1 + ClCl ⇌ CC(=O)Oc1cnc(C(C)C)c(Cl)c1 + Cl	chlorination of the aromatic ring	-115.5	-112.8
CC(=O)Oc1ccc(C(C)C)nc1 + ClCl ⇌ CC(=O)Oc1ccc(C(C)C)nc1Cl + Cl	chlorination of the aromatic ring	-127.9	-124.9
C#CCBCC#N + C ⇌ C#CCBCC + C#N	exchange of groups with methane	47.5	43.4
C#CCBCC#N + [H][H] ⇌ C=CCBCC#N	hydrogenation of the C#C bond to C=C	-171.5	-131.8
C#CCBCC#N + C ⇌ C#CC + CBCC#N	exchange of groups with methane	1.4	-6.5
C#CCBCC#N + ClCl ⇌ C#CC(Cl)BCC#N + Cl	chlorination of a saturated carbon	-107.8	-104.7
C#CCBCC#N + O ⇌ C#CCBCC(N)=O	addition of water to the C≡N bond	-72.0	-27.1
C#CCBCC#N + ClCl ⇌ C#CCBC(Cl)C#N + Cl	chlorination of a saturated carbon	-96.7	-93.9
COC(=O)C1CCCC(C(C)C)O1 + C ⇌ CC + CCC1CCCC(C(=O)OC)O1	exchange of groups with methane	15.2	10.3
COC(=O)C1CCCC(C(C)C)O1 + C ⇌ CCC + COC(=O)C1CCCC(C)O1	exchange of groups with methane	15.6	7.5
COC(=O)C1CCCC(C(C)C)O1 + ClCl ⇌ COC(=O)C1CCCC(C(C)CCl)O1 + Cl	chlorination of a saturated carbon	-124.1	-120.0
COC(=O)C1CCCC(C(C)C)O1 + ClCl ⇌ COC(=O)C1CCCC(C(C)(C)Cl)O1 + Cl	chlorination of a saturated carbon	-139.2	-134.5
COC(=O)C1CCCC(C(C)C)O1 + O ⇌ CC(C)C1CCCC(C(=O)O)O1 + CO	hydrolysis of the C(=O)-O bond	11.9	7.3